## Enthalpies of homolysis (calculated, isolated molecules, 298.15 K, ±0.018 eV)

### CN=C(C)CC(C)=O

{"bond": "C-H", "radicals_formed": "[CH2]C(=O)CC(C)=NC + hydrogen atom ([H])", "enthalpy_of_homolysis_ev": 4.167}
{"bond": "C-H", "radicals_formed": "[CH2]C(CC(C)=O)=NC + hydrogen atom ([H])", "enthalpy_of_homolysis_ev": 4.007}
{"bond": "C-C", "radicals_formed": "CN=[C]CC(C)=O + methyl radical ([CH3])", "enthalpy_of_homolysis_ev": 3.811}
{"bond": "C-H", "radicals_formed": "[CH2]N=C(C)CC(C)=O + hydrogen atom ([H])", "enthalpy_of_homolysis_ev": 3.782}
{"bond": "C-H", "radicals_formed": "CN=C(C)[CH]C(C)=O + hydrogen atom ([H])", "enthalpy_of_homolysis_ev": 3.775}
{"bond": "C-C", "radicals_formed": "CN=C(C)C[C]=O + methyl radical ([CH3])", "enthalpy_of_homolysis_ev": 3.674}
{"bond": "C-C", "radicals_formed": "C[C]=NC + [CH2]C(C)=O", "enthalpy_of_homolysis_ev": 3.506}
{"bond": "C-C", "radicals_formed": "[CH2]C(C)=NC + acetyl radical (C[C]=O)", "enthalpy_of_homolysis_ev": 3.160}
{"bond": "C-N", "radicals_formed": "methyl radical ([CH3]) + CC(=[N])CC(C)=O", "enthalpy_of_homolysis_ev": 3.155}

### CN=C(C)CCO

{"bond": "O-H", "radicals_formed": "CN=C(C)CC[O] + hydrogen atom ([H])", "enthalpy_of_homolysis_ev": 4.685}
{"bond": "C-O", "radicals_formed": "[CH2]CC(C)=NC + hydroxyl radical ([OH])", "enthalpy_of_homolysis_ev": 4.240}
{"bond": "C-H", "radicals_formed": "[CH2]C(CCO)=NC + hydrogen atom ([H])", "enthalpy_of_homolysis_ev": 4.134}
{"bond": "C-H", "radicals_formed": "CN=C(C)C[CH]O + hydrogen atom ([H])", "enthalpy_of_homolysis_ev": 4.088}
{"bond": "C-C", "radicals_formed": "C[C]=NC + [CH2]CO", "enthalpy_of_homolysis_ev": 3.907}
{"bond": "C-H", "radicals_formed": "CN=C(C)[CH]CO + hydrogen atom ([H])", "enthalpy_of_homolysis_ev": 3.901}
{"bond": "C-H", "radicals_formed": "[CH2]N=C(C)CCO + hydrogen atom ([H])", "enthalpy_of_homolysis_ev": 3.823}
{"bond": "C-C", "radicals_formed": "CN=[C]CCO + methyl radical ([CH3])", "enthalpy_of_homolysis_ev": 3.820}
{"bond": "C-C", "radicals_formed": "[CH2]C(C)=NC + [CH2]O", "enthalpy_of_homolysis_ev": 3.444}
{"bond": "C-N", "radicals_formed": "methyl radical ([CH3]) + CC(=[N])CCO", "enthalpy_of_homolysis_ev": 3.198}

### CN=C(C)CCl

{"bond": "C-H", "radicals_formed": "[CH2]C(CCl)=NC + hydrogen atom ([H])", "enthalpy_of_homolysis_ev": 4.002}
{"bond": "C-H", "radicals_formed": "CN=C(C)[CH]Cl + hydrogen atom ([H])", "enthalpy_of_homolysis_ev": 3.832}
{"bond": "C-C", "radicals_formed": "CN=[C]CCl + methyl radical ([CH3])", "enthalpy_of_homolysis_ev": 3.826}
{"bond": "C-H", "radicals_formed": "[CH2]N=C(C)CCl + hydrogen atom ([H])", "enthalpy_of_homolysis_ev": 3.775}
{"bond": "C-C", "radicals_formed": "C[C]=NC + [CH2]Cl", "enthalpy_of_homolysis_ev": 3.662}
{"bond": "C-N", "radicals_formed": "methyl radical ([CH3]) + CC(=[N])CCl", "enthalpy_of_homolysis_ev": 3.194}
{"bond": "C-Cl", "radicals_formed": "[CH2]C(C)=NC + chlorine atom ([Cl])", "enthalpy_of_homolysis_ev": 3.171}

### CN=C(C)CO

{"bond": "O-H", "radicals_formed": "CN=C(C)C[O] + hydrogen atom ([H])", "enthalpy_of_homolysis_ev": 4.726}
{"bond": "C-H", "radicals_formed": "[CH2]C(CO)=NC + hydrogen atom ([H])", "enthalpy_of_homolysis_ev": 4.036}
{"bond": "C-C", "radicals_formed": "CN=[C]CO + methyl radical ([CH3])", "enthalpy_of_homolysis_ev": 3.937}
{"bond": "C-H", "radicals_formed": "[CH2]N=C(C)CO + hydrogen atom ([H])", "enthalpy_of_homolysis_ev": 3.840}
{"bond": "C-O", "radicals_formed": "[CH2]C(C)=NC + hydroxyl radical ([OH])", "enthalpy_of_homolysis_ev": 3.767}
{"bond": "C-C", "radicals_formed": "C[C]=NC + [CH2]O", "enthalpy_of_homolysis_ev": 3.766}
{"bond": "C-H", "radicals_formed": "CN=C(C)[CH]O + hydrogen atom ([H])", "enthalpy_of_homolysis_ev": 3.465}
{"bond": "C-N", "radicals_formed": "methyl radical ([CH3]) + CC(=[N])CO", "enthalpy_of_homolysis_ev": 3.321}

### CN=C(C)F

{"bond": "C-F", "radicals_formed": "C[C]=NC + fluorine atom ([F])", "enthalpy_of_homolysis_ev": 5.195}
{"bond": "C-C", "radicals_formed": "CN=[C]F + methyl radical ([CH3])", "enthalpy_of_homolysis_ev": 4.291}
{"bond": "C-H", "radicals_formed": "[CH2]C(F)=NC + hydrogen atom ([H])", "enthalpy_of_homolysis_ev": 4.093}
{"bond": "C-H", "radicals_formed": "[CH2]N=C(C)F + hydrogen atom ([H])", "enthalpy_of_homolysis_ev": 3.927}
{"bond": "C-N", "radicals_formed": "methyl radical ([CH3]) + CC(=[N])F", "enthalpy_of_homolysis_ev": 3.609}

### CN=C(C)N

{"bond": "N-H", "radicals_formed": "CN=C(C)[NH] + hydrogen atom ([H])", "enthalpy_of_homolysis_ev": 4.230}
{"bond": "C-N", "radicals_formed": "C[C]=NC + amino radical ([NH2])", "enthalpy_of_homolysis_ev": 4.125}
{"bond": "C-H", "radicals_formed": "[CH2]C(N)=NC + hydrogen atom ([H])", "enthalpy_of_homolysis_ev": 4.108}
{"bond": "C-C", "radicals_formed": "CN=[C]N + methyl radical ([CH3])", "enthalpy_of_homolysis_ev": 3.946}
{"bond": "C-H", "radicals_formed": "[CH2]N=C(C)N + hydrogen atom ([H])", "enthalpy_of_homolysis_ev": 3.835}
{"bond": "C-N", "radicals_formed": "methyl radical ([CH3]) + CC(=[N])N", "enthalpy_of_homolysis_ev": 3.381}